Conformers (calculated, gas phase, atoms numbered as in the SMILES, hydrogens last, ±0.004 eV)

O=C(O)[C@H]1C(=O)N[C@H]1F

conformer	shape	relative energy (eV)
1	O1-C2-O3-H10 1°; O1-C2-C4-C5 161°	0.000
2	O1-C2-O3-H10 -2°; O1-C2-C4-C5 -12°	0.011
3	O1-C2-O3-H10 178°; O1-C2-C4-C5 -153°; hydrogen bond O3-H···O6 2.11 Å	0.063

CC(=O)O/C=C/c1cccc(B(O)O)c1

conformer	shape	relative energy (eV)
1	C1-C2-O4-C5 179°; C2-O4-C5-C6 176°; C5-C6-C7-C8 -17°; C10-C11-B12-O13 6°; C11-B12-O13-H24 2°	0.000
2	C1-C2-O4-C5 -180°; C2-O4-C5-C6 179°; C5-C6-C7-C8 159°; C10-C11-B12-O13 -1°; C11-B12-O13-H24 -180°	0.005
3	C1-C2-O4-C5 179°; C2-O4-C5-C6 178°; C5-C6-C7-C8 -17°; C10-C11-B12-O13 5°; C11-B12-O13-H24 -179°	0.007